**Heats of reaction (computed, isolated molecules, 298.15 K, machine-learned potential, ±0.6 kcal/mol)**

reaction                                                             type                                        heat of reaction (kcal/mol)  Gibbs energy of reaction (kcal/mol)
C#CC(O)(C[N+](=O)[O-])OC + ClCl = C#CC(O)(C[N+](=O)[O-])OCCl + Cl    chlorination of a saturated carbon          -27.1                        -26.5
C#CC(O)(C[N+](=O)[O-])OC + ClCl = C#CC(O)(OC)C(Cl)[N+](=O)[O-] + Cl  chlorination of a saturated carbon          -22.6                        -21.9
C#CC(O)(C[N+](=O)[O-])OC + [H][H] = C=CC(O)(C[N+](=O)[O-])OC         hydrogenation of the C#C bond to C=C        -45.5                        -36.4
C#CC(O)(C[N+](=O)[O-])OC + 3 [H][H] = C#CC(O)(CN)OC + 2 O            reduction of the nitro group with hydrogen  -108.0                       -104.5